Reaction thermochemistry, computed (gas phase, 298.15 K, ±0.8 kcal/mol)

reaction: type | heat of reaction (kcal/mol) | Gibbs energy of reaction (kcal/mol)
NCc1scnc1CCc1ccccc1B(O)O + nitric acid, O[N+](=O)[O-] ⇌ NCc1scnc1CCc1cccc([N+](=O)[O-])c1B(O)O + water, O: nitration of the aromatic ring with nitric acid | -29.8 | -28.6
[SiH3]C=Cc1ccncc1 + hydrogen chloride, Cl ⇌ [SiH3]C(Cl)Cc1ccncc1: addition of hydrogen chloride to the C=C bond | -9.8 | 1.2